## Bonds broken and formed, computed (gas phase, 298.15 K, bond dissociation enthalpies in kJ/mol, from a machine-learned potential, ±2 kJ/mol)

N#Cc1conn1 + CCl (chloromethane) → CC#N (acetonitrile) + Clc1conn1
Broken: C-C in N#Cc1conn1 574.9, C-Cl in CCl (chloromethane) 349.7
Formed: C-C in CC#N (acetonitrile) 511.7, C-Cl in Clc1conn1 420.7
ΔH = 924.6 - 932.4 = -7.8 kJ/mol

O=[N+]([O-])CSC[N+](=O)[O-] + S (hydrogen sulfide) → O=[N+]([O-])CSCS + O=[NH+][O-]
Broken: C-N in O=[N+]([O-])CSC[N+](=O)[O-] 219.4, S-H in S (hydrogen sulfide) 380.5
Formed: C-S in O=[N+]([O-])CSCS 290.8, N-H in O=[NH+][O-] 294.5
ΔH = 599.9 - 585.3 = 14.6 kJ/mol

CSc1cc(F)ccn1 + N (ammonia) → NF + CSc1ccccn1 (2-methylthiopyridine)
Broken: F-C in CSc1cc(F)ccn1 528.0, N-H in N (ammonia) 448.6
Formed: F-N in NF 291.8, C-H in CSc1ccccn1 (2-methylthiopyridine) 468.8
ΔH = 976.6 - 760.6 = 216.0 kJ/mol